Computed geometry (isolated molecules, Å, at the energy minimum)

O=C(c1c(F)cnc(Br)c1C(F)F)[C@H](COB(O)O)[C@H](O)C(F)F, C11H10BBrF5NO5

Rotational constants (GHz): 0.315, 0.128, 0.106

34
O=C(c1c(F)cnc(Br)c1C(F)F)[C@H](COB(O)O)[C@H](O)C(F)F C11H10BBrF5NO5
H 0.059 0.232 1.514
O -0.056 -2.175 2.646
O -0.659 -1.428 0.507
C 1.267 1.081 -0.677
C 2.332 0.178 -0.644
N 3.795 1.923 0.140
C -3.745 0.476 0.144
Br 5.090 -0.445 -0.113
C -0.857 -0.127 1.041
O -2.873 1.309 -1.839
O -0.278 0.356 -2.298
H 0.108 -4.385 1.280
C -0.118 0.706 -1.150
C 3.575 0.671 -0.216
C 2.779 2.785 0.101
H 0.191 -2.924 3.187
H -1.642 -0.133 1.793
B -0.296 -2.456 1.329
C -2.560 0.405 -0.800
H -1.301 1.803 0.231
C 1.518 2.390 -0.292
F 2.922 -1.630 -2.034
F 0.529 3.291 -0.327
C -1.237 0.774 -0.130
F 2.397 -2.063 0.047
O -0.220 -3.676 0.729
H -2.509 -0.622 -1.170
F -3.782 -0.621 0.946
H -2.254 1.133 -2.553
C 2.107 -1.266 -1.018
H 1.082 -1.469 -1.312
F -3.658 1.559 0.959
H 2.972 3.809 0.387
H -4.679 0.539 -0.410

O=C(c1c(F)cnc(Br)c1C(F)F)[C@H](COB(O)O)[C@@H](O)C(F)F, C11H10BBrF5NO5

Rotational constants (GHz): 0.330, 0.119, 0.105

34
O=C(c1c(F)cnc(Br)c1C(F)F)[C@H](COB(O)O)[C@@H](O)C(F)F C11H10BBrF5NO5
B 2.686 0.765 -0.682
C 0.872 -3.186 0.355
F -0.080 2.907 3.402
O 2.991 2.052 -0.398
C -2.384 -1.478 -1.777
C -0.616 -3.297 -1.372
C -1.264 -0.091 0.576
O 0.679 3.081 0.842
H -1.450 1.887 -0.109
Br -1.191 -4.276 -2.876
C 0.110 1.876 1.329
C -1.231 -2.083 -1.023
O 3.708 -0.126 -0.789
H 0.580 2.107 -1.393
C 0.280 1.108 -1.080
H 3.400 -0.986 -1.078
F 0.870 -1.331 1.804
F -2.004 -1.141 -3.037
C 0.351 -1.977 0.752
C -0.813 2.197 2.493
H -1.225 1.323 2.988
C -0.618 1.225 0.149
H 1.693 -3.641 0.892
H 2.236 2.586 -0.125
F -1.824 2.998 2.094
O -2.222 -0.104 1.314
C -0.710 -1.403 0.072
H -2.757 -0.576 -1.293
H -0.289 0.667 -1.900
F -3.417 -2.340 -1.875
H 0.955 3.604 1.602
O 1.401 0.278 -0.854
N 0.390 -3.832 -0.711
H 0.891 1.209 1.707

CCC(C)(C)OC(=O)C(F)(F)c1nsc(C(F)F)n1, C10H12F4N2O2S

Rotational constants (GHz): 0.458, 0.267, 0.207

31
CCC(C)(C)OC(=O)C(F)(F)c1nsc(C(F)F)n1 C10H12F4N2O2S
O 0.297 0.472 -1.050
C 1.369 -0.533 -1.110
H -3.211 -1.158 2.772
H 2.868 -1.177 -2.489
N -1.855 2.662 0.783
C -1.763 1.482 -1.383
C 0.798 -1.904 -0.787
H 2.527 0.421 2.051
F -1.303 -1.045 3.323
C -0.792 0.352 -1.791
F -1.285 2.654 -1.844
C -2.476 -0.418 3.081
C 2.020 -0.493 -2.480
H 2.385 0.510 -2.696
H 3.208 -0.721 -0.072
F -2.956 1.264 -1.962
H 0.194 -2.280 -1.607
H 1.321 -0.795 -3.256
F -2.877 0.161 4.237
C -2.272 0.643 2.043
N -2.172 0.368 0.771
C 2.347 -0.051 -0.044
S -2.085 2.308 2.369
O -1.042 -0.454 -2.639
H 1.492 -0.965 1.738
H 0.184 -1.866 0.111
C -1.935 1.539 0.114
H 2.703 0.936 -0.345
H 1.624 -2.594 -0.612
C 1.782 0.017 1.368
H 0.907 0.664 1.406

C#CC/C=N/COc1ccccc1, C11H11NO

Rotational constants (GHz): 1.141, 0.530, 0.408

24
C#CC/C=N/COc1ccccc1 C11H11NO
C 2.201 -0.244 -0.908
O 1.233 0.644 -1.430
C 1.722 0.421 2.738
C -0.532 -0.942 -0.866
H -3.784 -0.781 -1.840
N 2.324 -0.311 0.527
C 0.412 0.231 3.358
H 0.120 -1.555 -0.261
C -1.875 -1.290 -1.002
H 2.407 -0.375 3.024
C -0.930 1.007 -2.236
H 0.891 1.155 0.814
H 2.016 -1.255 -1.275
C -2.264 0.651 -2.356
C -2.745 -0.503 -1.742
C 1.610 0.454 1.240
H -0.538 1.895 -2.711
H -2.929 1.273 -2.938
C -0.687 0.081 3.829
H -2.237 -2.183 -0.511
C -0.063 0.207 -1.494
H -1.649 -0.051 4.256
H 3.154 0.102 -1.302
H 2.143 1.369 3.084

C#CC/C=N\COc1ccccc1, C11H11NO

Rotational constants (GHz): 1.247, 0.502, 0.433

24
C#CC/C=N\COc1ccccc1 C11H11NO
C -1.168 2.333 2.104
C -0.214 -1.103 -1.758
C 0.083 2.356 1.505
H -1.638 3.252 2.421
O 0.553 -1.249 0.908
C 1.885 -1.268 0.423
H 0.591 3.297 1.348
C 0.048 -0.036 1.286
H 2.523 -0.714 1.113
H -0.331 -2.042 -1.221
H 2.184 -2.315 0.438
H -0.773 -0.355 -1.190
H 1.582 -0.312 -2.768
H 1.662 1.221 0.598
C 1.251 -0.700 -1.808
C -1.202 -1.295 -4.225
H -2.788 1.079 2.753
C 0.700 1.178 1.087
N 2.135 -0.758 -0.900
H -1.695 -1.025 2.024
C -1.211 -0.069 1.884
H -1.594 -1.372 -5.208
C -1.813 1.112 2.289
C -0.772 -1.214 -3.102

FC(F)(F)C/C=N/CS, C4H6F3NS

Rotational constants (GHz): 4.258, 0.452, 0.449

15
FC(F)(F)C/C=N/CS C4H6F3NS
S -2.262 -2.755 -0.300
F 0.857 2.639 0.101
F 2.741 2.151 1.026
H -2.859 -0.452 -0.606
H 0.427 -0.304 -1.244
H -2.782 -2.536 0.912
C 1.219 0.393 0.715
F 2.345 1.544 -1.005
C -1.932 -1.014 -0.670
N -0.983 -0.450 0.266
C 1.791 1.690 0.207
C 0.162 -0.155 -0.192
H -1.576 -1.001 -1.705
H 0.801 0.560 1.704
H 2.050 -0.309 0.792